## Conformers (computed, isolated molecules, atoms numbered as in the SMILES, hydrogens last, ±0.4 kJ/mol)

### O=Cc1cnnc(F)c1NC(=O)[C@@H]1CN[C@@H]2OCCC[C@@H]2C1

{"conformer": "1", "shape": "O1-C2-C3-C4 174°; C7-C9-N10-C11 49°; C9-N10-C11-O12 -3°; N10-C11-C13-C14 -81°; C11 on C13 equatorial; O17 on C16 axial; C20 on C21 equatorial; N15 on C16 equatorial; C22 on C21 axial; hydrogen bond N10-H···O1 2.00 Å", "relative_energy_kj_per_mol": 0.00}
{"conformer": "2", "shape": "O1-C2-C3-C4 -19°; C7-C9-N10-C11 136°; C9-N10-C11-O12 13°; N10-C11-C13-C14 -73°; C11 on C13 equatorial; O17 on C16 axial; C20 on C21 equatorial; N15 on C16 equatorial; C22 on C21 axial", "relative_energy_kj_per_mol": 1.36}
{"conformer": "3", "shape": "O1-C2-C3-C4 -173°; C7-C9-N10-C11 -48°; C9-N10-C11-O12 2°; N10-C11-C13-C14 72°; C11 on C13 equatorial; O17 on C16 axial; C20 on C21 equatorial; N15 on C16 equatorial; C22 on C21 axial; hydrogen bond N10-H···O1 1.99 Å", "relative_energy_kj_per_mol": 3.32}
{"conformer": "4", "shape": "O1-C2-C3-C4 -130°; C7-C9-N10-C11 -141°; C9-N10-C11-O12 -1°; N10-C11-C13-C14 74°; hydrogen bond N10-H···O17 1.80 Å", "relative_energy_kj_per_mol": 12.64}
{"conformer": "5", "shape": "O1-C2-C3-C4 171°; C7-C9-N10-C11 49°; C9-N10-C11-O12 -176°; N10-C11-C13-C14 -172°; C11 on C13 equatorial; O17 on C16 axial; C20 on C21 equatorial; N15 on C16 equatorial; C22 on C21 axial; hydrogen bond N10-H···O1 2.04 Å", "relative_energy_kj_per_mol": 15.97}

### O=Cc1cnnc(F)c1NC(=O)[C@@H]1CN[C@@H]2OCCC[C@H]2C1

{"conformer": "1", "shape": "O1-C2-C3-C4 173°; C7-C9-N10-C11 47°; C9-N10-C11-O12 0°; N10-C11-C13-C14 -174°; C11 on C13 axial; O17 on C16 equatorial; C20 on C21 equatorial; N15 on C16 equatorial; C22 on C21 equatorial; hydrogen bond N10-H···O1 1.99 Å", "relative_energy_kj_per_mol": 0.00}
{"conformer": "2", "shape": "O1-C2-C3-C4 16°; C7-C9-N10-C11 -132°; C9-N10-C11-O12 -13°; N10-C11-C13-C14 23°; hydrogen bond N10-H···N15 1.93 Å", "relative_energy_kj_per_mol": 0.24}
{"conformer": "3", "shape": "O1-C2-C3-C4 -173°; C7-C9-N10-C11 -48°; C9-N10-C11-O12 -1°; N10-C11-C13-C14 -76°; C11 on C13 axial; O17 on C16 equatorial; C20 on C21 equatorial; N15 on C16 equatorial; C22 on C21 equatorial; hydrogen bond N10-H···O1 1.99 Å", "relative_energy_kj_per_mol": 3.76}
{"conformer": "4", "shape": "O1-C2-C3-C4 156°; C7-C9-N10-C11 137°; C9-N10-C11-O12 -1°; N10-C11-C13-C14 -66°; C11 on C13 axial; O17 on C16 equatorial; C20 on C21 equatorial; N15 on C16 equatorial; C22 on C21 equatorial", "relative_energy_kj_per_mol": 6.38}
{"conformer": "5", "shape": "O1-C2-C3-C4 -173°; C7-C9-N10-C11 -49°; C9-N10-C11-O12 1°; N10-C11-C13-C14 -80°; hydrogen bond N10-H···O1 1.99 Å", "relative_energy_kj_per_mol": 15.79}

### O=Cc1cnnc(F)c1NC(=O)[C@@H]1CN[C@H]2OCCC[C@H]2C1

{"conformer": "1", "shape": "O1-C2-C3-C4 -173°; C7-C9-N10-C11 -48°; C9-N10-C11-O12 3°; N10-C11-C13-C14 -164°; hydrogen bond N10-H···O1 1.99 Å", "relative_energy_kj_per_mol": 0.00}
{"conformer": "2", "shape": "O1-C2-C3-C4 173°; C7-C9-N10-C11 48°; C9-N10-C11-O12 -2°; N10-C11-C13-C14 56°; C11 on C13 equatorial; O17 on C16 equatorial; C20 on C21 axial; N15 on C16 axial; C22 on C21 equatorial; hydrogen bond N10-H···O1 1.98 Å", "relative_energy_kj_per_mol": 4.08}
{"conformer": "3", "shape": "O1-C2-C3-C4 -173°; C7-C9-N10-C11 -48°; C9-N10-C11-O12 2°; N10-C11-C13-C14 56°; hydrogen bond N10-H···O1 1.98 Å", "relative_energy_kj_per_mol": 5.72}
{"conformer": "4", "shape": "O1-C2-C3-C4 173°; C7-C9-N10-C11 48°; C9-N10-C11-O12 -1°; N10-C11-C13-C14 -158°; hydrogen bond N10-H···O1 1.99 Å", "relative_energy_kj_per_mol": 7.51}
{"conformer": "5", "shape": "O1-C2-C3-C4 174°; C7-C9-N10-C11 48°; C9-N10-C11-O12 -3°; N10-C11-C13-C14 -76°; hydrogen bond N10-H···O1 1.99 Å", "relative_energy_kj_per_mol": 8.47}